Tautomers (calculated, isolated molecules, 298.15 K, ±1.5 kJ/mol)

tautomer A,tautomer B,ΔH (A to B) (kJ/mol),ΔG (A to B) (kJ/mol),B at equilibrium (%)
C=C(O)N=CC(C)C,CC(=O)N=CC(C)C,-64.4,-67.9,>99